Computed isomers (gas phase, 298.15 K):

**C8H16N2O2S (±2 kJ/mol)**

isomer,relative enthalpy (kJ/mol)
CC(C)[C@]1(NO/C=N\O)CCCS1,359
CS[C@H]1CC[C@](N(C)C)([N+](=O)[O-])C1,335
CS(=O)(=O)N1CCN(C2CC2)CC1,196
CO[C@H]1CC[C@]2(O)NSC[C@H]2NC1,151
CS(=O)(=O)[C@]12CCN[C@H]1CCNC2,107
NC(=O)[C@H]1N[C@@H](CCO)CC[C@@H]1S,0

**C7H15NO3S (±0.9 kJ/mol)**

isomer,relative enthalpy (kJ/mol)
CS(=O)(=O)[C@H]1CCC[C@@H](CN)O1,2
CS(=O)(=O)[C@H]1CCC[C@H](CN)O1,0

**C14H23N5 (±3 kJ/mol)**

isomer,relative enthalpy (kJ/mol)
C#C[C@H]1N[C@@H]2N[C@H](/N=C/C3CC3)N[C@H]2C[C@H]1N(C)C,257
C[C@H](CC#Cc1c[nH]cn1)N1CCCC[C@H](NN)C1,154
CN[C@H]1C[C@H]2CN[C@H]2[C@@H]1CN[C@H]1Cc2c[nH]nc2C1,74
Cc1ccnc(/N=N/[C@H]2CCCNCC[C@@H]2CN)c1,25
c1ncc(CN[C@H]2CNC[C@@H]3CCCC[C@H]3C2)nn1,11
CN(C)[C@H]1CCCC[C@H]1/N=C/c1cnccc1NN,0

**C18H29NO2 (±4 kJ/mol)**

isomer,relative enthalpy (kJ/mol)
C=C[C@]12C[C@H](C(=O)O)C[C@]1(C(C)(C)C)N(C)CC[C@H]1C[C@H]12,209
C1C[C@H]2[C@H](O[C@H]3CC[C@@H]4CC[C@@]45CNC[C@@H]5C3)CO[C@H]2C1,119
O=C(C[C@H]1CCCC[C@H]1/C=N/O)[C@H]1C[C@@H]2CCCC[C@@H]2C1,71
CC(C)(C)[C@H]1CCOCC[C@H]1C[C@@H](O)Cc1cccnc1,40
O=C([C@H]1CC[C@@H]2NCC[C@H]2C1)[C@H]1CCC[C@H]2CCC[C@H]2O1,0

**C7H11FO4 (±2 kJ/mol)**

isomer,relative enthalpy (kJ/mol)
CC(=O)OC[C@H](C)OC(=O)CF,53
C[C@H](CC(=O)O)OC(=O)CCF,4
C[C@H](CF)OC(=O)CCC(=O)O,0

**C10H13N (±2 kJ/mol)**

isomer,relative enthalpy (kJ/mol)
CC/C=C/C=C/C=C/CC#N,176
C=CCNCc1ccccc1,121
CNc1cccc(C2CC2)c1,121
CCc1ccc(C2CC2)cn1,107
C/C(=C/CN)c1ccccc1,82
C=C(C)c1ccc(CN)cc1,75
CC/N=C/Cc1ccccc1,74
C=CCCc1ccc(N)cc1,71
C=CCCc1cccc(N)c1,69
C=Cc1ccnc(C(C)C)c1,67
CC/C=C/c1cccc(N)c1,52
C[C@H]1CCCc2ncccc21,0

**C6H8BNO3 (±2 kJ/mol)**

isomer,relative enthalpy (kJ/mol)
C=C[C@H](O/C=C\C#N)B(O)O,131
C=C(C)c1cc(B(O)O)on1,111
ONc1cccc(B(O)O)c1,108
C=C(C)c1cc(B(O)O)no1,107
OB(O)c1ccc([C@H]2CO2)[nH]1,64
COc1cccnc1B(O)O,0

**C4H4F3NO3 (±2 kJ/mol)**

isomer,relative enthalpy (kJ/mol)
O=[N+]([O-])/C=C/COC(F)(F)F,174
O=C(C[N+](=O)[O-])CC(F)(F)F,123
O=C(CO)O/N=C/C(F)(F)F,36
CC(=O)O/N=C\OC(F)(F)F,0